Tautomeric equilibria (computed, gas phase, 298.15 K, ±2 kJ/mol)

{"tautomer_a": "N#CC1CC(F)CC=C1O", "tautomer_b": "N#CC1CC(F)CCC1=O", "delta_h_a_to_b_kj_per_mol": -37.8, "delta_g_a_to_b_kj_per_mol": -38.0}
{"tautomer_a": "N#CC1=C(O)CCC(F)C1", "tautomer_b": "N#CC1CC(F)CCC1=O", "delta_h_a_to_b_kj_per_mol": -3.3, "delta_g_a_to_b_kj_per_mol": -3.9}
{"tautomer_a": "N=C(O)C1CCCC(Br)O1", "tautomer_b": "NC(=O)C1CCCC(Br)O1", "delta_h_a_to_b_kj_per_mol": -52.3, "delta_g_a_to_b_kj_per_mol": -53.6}
{"tautomer_a": "NC(O)=C1CCCC(Br)O1", "tautomer_b": "NC(=O)C1CCCC(Br)O1", "delta_h_a_to_b_kj_per_mol": -102.0, "delta_g_a_to_b_kj_per_mol": -101.4}
{"tautomer_a": "CC(CC(F)(F)F)=C(O)O", "tautomer_b": "CC(CC(F)(F)F)C(=O)O", "delta_h_a_to_b_kj_per_mol": -96.6, "delta_g_a_to_b_kj_per_mol": -96.3}
{"tautomer_a": "COC(=O)N1CC(NC(C)=O)C=C1O", "tautomer_b": "COC(=O)N1CC(NC(C)=O)CC1=O", "delta_h_a_to_b_kj_per_mol": -53.0, "delta_g_a_to_b_kj_per_mol": -54.4}
{"tautomer_a": "C=C(O)NC1CC(=O)N(C(=O)OC)C1", "tautomer_b": "COC(=O)N1CC(NC(C)=O)CC1=O", "delta_h_a_to_b_kj_per_mol": -105.0, "delta_g_a_to_b_kj_per_mol": -108.3}
{"tautomer_a": "COC(=O)N1CC(N=C(C)O)C=C1O", "tautomer_b": "COC(=O)N1CC(NC(C)=O)CC1=O", "delta_h_a_to_b_kj_per_mol": -114.2, "delta_g_a_to_b_kj_per_mol": -116.8}
{"tautomer_a": "COC(=O)N1CC(N=C(C)O)CC1=O", "tautomer_b": "COC(=O)N1CC(NC(C)=O)CC1=O", "delta_h_a_to_b_kj_per_mol": -50.4, "delta_g_a_to_b_kj_per_mol": -51.9}
{"tautomer_a": "CC(O)=NCPCCl", "tautomer_b": "CC(=O)NCPCCl", "delta_h_a_to_b_kj_per_mol": -48.7, "delta_g_a_to_b_kj_per_mol": -51.1}
{"tautomer_a": "C=C(O)NCPCCl", "tautomer_b": "CC(=O)NCPCCl", "delta_h_a_to_b_kj_per_mol": -103.1, "delta_g_a_to_b_kj_per_mol": -106.1}
{"tautomer_a": "C=C(O)OCN=C(O)OCN", "tautomer_b": "CC(=O)OCNC(=O)OCN", "delta_h_a_to_b_kj_per_mol": -193.5, "delta_g_a_to_b_kj_per_mol": -196.4}
{"tautomer_a": "C=C(O)OCNC(=O)OCN", "tautomer_b": "CC(=O)OCNC(=O)OCN", "delta_h_a_to_b_kj_per_mol": -119.5, "delta_g_a_to_b_kj_per_mol": -118.4}
{"tautomer_a": "CC(=O)OCN=C(O)OCN", "tautomer_b": "CC(=O)OCNC(=O)OCN", "delta_h_a_to_b_kj_per_mol": -92.9, "delta_g_a_to_b_kj_per_mol": -91.1}
{"tautomer_a": "C=C(O)ON=Cc1ccc(OC)cc1", "tautomer_b": "COc1ccc(C=NOC(C)=O)cc1", "delta_h_a_to_b_kj_per_mol": -93.3, "delta_g_a_to_b_kj_per_mol": -94.3}
{"tautomer_a": "C=C(O)Oc1cc(CC)[nH]n1", "tautomer_b": "CCc1cc(OC(C)=O)n[nH]1", "delta_h_a_to_b_kj_per_mol": -95.5, "delta_g_a_to_b_kj_per_mol": -99.5}
{"tautomer_a": "C=C(O)Oc1cc(CC)n[nH]1", "tautomer_b": "CCc1cc(OC(C)=O)n[nH]1", "delta_h_a_to_b_kj_per_mol": -111.1, "delta_g_a_to_b_kj_per_mol": -111.8}
{"tautomer_a": "CCc1cc(OC(C)=O)[nH]n1", "tautomer_b": "CCc1cc(OC(C)=O)n[nH]1", "delta_h_a_to_b_kj_per_mol": -1.6, "delta_g_a_to_b_kj_per_mol": -2.2}
{"tautomer_a": "CS(=O)(=O)N1CCC(C2CC2)C=C1O", "tautomer_b": "CS(=O)(=O)N1CCC(C2CC2)CC1=O", "delta_h_a_to_b_kj_per_mol": -69.9, "delta_g_a_to_b_kj_per_mol": -73.3}